Conformers, computed (gas phase, atoms numbered as in the SMILES, hydrogens last, ±0.1 kcal/mol)

C#CCc1ccc(C=O)[nH]1

conformer: shape | ΔE (kcal/mol)
- 1: C2-C3-C4-C5 177°; C6-C7-C8-O9 180° | 0.00
- 2: C2-C3-C4-C5 -69°; C6-C7-C8-O9 -179° | 1.96
- 3: C2-C3-C4-C5 -178°; C6-C7-C8-O9 0° | 3.55

C#CCc1ccc(NC(C)=O)[nH]1

- 1: C2-C3-C4-C5 -143°; C6-C7-N8-C9 179°; C7-N8-C9-C10 179°; hydrogen bond N12-H···O11 2.04 Å | 0.00
- 2: C2-C3-C4-C5 0°; C6-C7-N8-C9 179°; C7-N8-C9-C10 -179°; hydrogen bond N12-H···O11 2.01 Å | 0.35
- 3: C2-C3-C4-C5 151°; C6-C7-N8-C9 -7°; C7-N8-C9-C10 176° | 5.37

C#CCc1ccc(P(C)C)[nH]1

- 1: C2-C3-C4-C5 164°; C6-C7-P8-C9 -51° | 0.00
- 2: C2-C3-C4-C5 -171°; C6-C7-P8-C9 -53° | 0.01
- 3: C2-C3-C4-C5 -160°; C6-C7-P8-C9 -41° | 0.05
- 4: C2-C3-C4-C5 164°; C6-C7-P8-C9 129° | 0.17

C#CCc1ccc(S(C)(=O)=O)[nH]1

- 1: C2-C3-C4-C5 -174°; C6-C7-S8-C9 81° | 0.00
- 2: C2-C3-C4-C5 175°; C6-C7-S8-C9 82° | 0.01
- 3: C2-C3-C4-C5 168°; C6-C7-S8-C9 84° | 0.02

C#Cc1ccc(C(C)(C)C)[nH]1

- 1: C5-C6-C7-C8 120° | 0.00
- 2: C5-C6-C7-C8 -180° | 0.70

C#Cc1ccc(C2CCC2)[nH]1

- 1: C5-C6-C7-C8 126° | 0.00
- 2: C5-C6-C7-C8 -4° | 0.20
- 3: C5-C6-C7-C8 52° | 0.43
- 4: C5-C6-C7-C8 2° | 0.96